## Computed proton affinities (isolated molecules, 298.15 K, machine-learned potential, ±2 kJ/mol)

### Cc1ncno1

ion formed	atom	proton affinity (kJ/mol)
Cc1[nH+]cno1	N	845.7
Cc1nc[nH+]o1	N	818.0

### CNc1ccc(NC(=O)NC2CNCC3CCCCC3C2)cc1

ion formed	atom	proton affinity (kJ/mol)
CNc1ccc(NC(=O)NC2C[NH2+]CC3CCCCC3C2)cc1	N	1011.0
CNc1ccc(NC(=[OH+])NC2CNCC3CCCCC3C2)cc1	O	963.1
C[NH2+]c1ccc(NC(=O)NC2CNCC3CCCCC3C2)cc1	N	923.4

### CC1CC(C(N)=O)C(=O)O1

ion formed	atom	proton affinity (kJ/mol)
CC1CC(C(N)=[OH+])C(=O)O1	O	881.4
CC1CC(C(N)=O)C(=[OH+])O1	O	873.8

### CC#CCPS

ion formed	atom	proton affinity (kJ/mol)
CC#CC[PH2+]S	P	864.0
CC#CCP[SH2+]	S	791.9

### O=CC1(Cl)CC1C=NO

ion formed	atom	proton affinity (kJ/mol)
O=CC1(Cl)CC1C=[NH+]O	N	860.5

### CC(=O)Oc1ccc([N+](=O)[O-])cn1

ion formed	atom	proton affinity (kJ/mol)
CC(=O)Oc1ccc([N+](=O)[O-])c[nH+]1	N	890.1

### COC(=O)C1CC(N(C)C)CCC1=O

ion formed	atom	proton affinity (kJ/mol)
COC(=O)C1CC([NH+](C)C)CCC1=O	N	954.3
COC(=[OH+])C1CC(N(C)C)CCC1=O	O	888.5
COC(=O)C1CC(N(C)C)CCC1=[OH+]	O	888.2

### CC(=O)NCOC(=O)C(O)OC(C)=O

ion formed	atom	proton affinity (kJ/mol)
CC(=O)OC(O)C(=O)OCNC(C)=[OH+]	O	899.4
CC(=O)NCOC(=O)C(O)OC(C)=[OH+]	O	867.4
CC(=O)NCOC(=O)C(O)[OH+]C(C)=O	O	797.3

### CC=NCOC

ion formed	atom	proton affinity (kJ/mol)
CC=[NH+]COC	N	934.2
CC=NC[OH+]C	O	824.5

### COc1ccnc([N+](=O)[O-])n1

ion formed	atom	proton affinity (kJ/mol)
COc1cc[nH+]c([N+](=O)[O-])n1	N	878.6
COc1ccnc([N+](=O)[O-])[nH+]1	N	848.8
C[OH+]c1ccnc([N+](=O)[O-])n1	O	689.5

### CN(C)c1ccnc(N(C)C)c1

ion formed	atom	proton affinity (kJ/mol)
CN(C)c1cc[nH+]c(N(C)C)c1	N	1027.6
CN(C)c1ccnc([NH+](C)C)c1	N	968.5
CN(C)c1cc([NH+](C)C)ccn1	N	934.9